Vibrations of COCN1C(=O)CC(=O)NC1=O, C6H8N2O4, computed (gas phase, harmonic):

Harmonic vibrations (cm^-1): 28, 54, 74, 106, 133, 157, 220, 288, 360, 385, 437, 454, 477, 512, 561, 622, 640, 667, 693, 769, 802, 937, 951, 959, 990, 1111, 1143, 1185, 1200, 1220, 1233, 1288, 1312, 1363, 1387, 1418, 1423, 1454, 1464, 1480, 1498, 1502, 1513, 1767, 1795, 1816, 3021, 3075, 3086, 3090, 3132, 3154, 3178, 3604
Zero-point energy: 402 kJ/mol
Entropy at 298.15 K (vibrations below 60 cm^-1 counted as 60): 442.0 J/(mol K)
Rotational constants (GHz): 1.572, 0.736, 0.561